## Tautomers (calculated, gas phase, 298.15 K, from a machine-learned potential, ±1.9 kJ/mol)

| tautomer A | tautomer B | ΔH (A to B) (kJ/mol) | ΔG (A to B) (kJ/mol) |
| --- | --- | --- | --- |
| O=CC=CC(O)C=C(O)O | O=CC=CC(O)CC(=O)O | -96.2 | -97.2 |